Calculated positions (nm), displacements from the relaxed shape (nm), forces (kJ/mol/nm, ±9) and work on the way back, half of force times distance (kJ/mol), a distorted molecule. Atoms in the order of the SMILES, hydrogens last

[C-]#[N+]CCl

6
positions, displacements, forces, work
C -0.1445 -0.1063 0.1058 -0.0051 0.0084 -0.0105 -5307 -3363 4473 24.1
N -0.0680 -0.0608 0.0395 -0.0030 -0.0060 -0.0090 5127 3083 -2941 3.7
C 0.0210 0.0190 -0.0311 -0.0031 0.0025 0.0030 4239 -2392 3883 3.7
Cl 0.1198 0.1399 0.0616 0.0023 0.0049 0.0026 -1076 -87 -35 1.5
H -0.0359 0.0543 -0.0995 -0.0043 -0.0161 0.0103 -2650 3219 -4696 44.4
H 0.1051 -0.0394 -0.0644 0.0108 0.0129 0.0155 -334 -460 -685 10.1

Sum of the work: 87.5 kJ/mol. Energy above the relaxed shape: 86.5 kJ/mol